**Calculated conformers (gas phase, atoms numbered as in the SMILES, hydrogens last, from a machine-learned potential, ±0.4 kJ/mol)**

**O=[N+]([O-])c1cccc(/C=N/O)c1**

conformer,shape,ΔE (kJ/mol)
1,O1-N2-C4-C5 180°; C7-C8-C9-N10 1°; C9-N10-O11-H17 -180°,0.0
2,O1-N2-C4-C5 179°; C7-C8-C9-N10 -180°; C9-N10-O11-H17 -180°,1.0

**O=[N+]([O-])c1cccc(/C=N\O)c1**

conformer,shape,ΔE (kJ/mol)
1,O1-N2-C4-C5 -180°; C7-C8-C9-N10 -1°; C9-N10-O11-H17 -180°,0.0
2,O1-N2-C4-C5 178°; C7-C8-C9-N10 180°; C9-N10-O11-H17 180°,0.6

**O=[N+]([O-])c1cccc(/C=N/O)c1Cl**

conformer,shape,ΔE (kJ/mol)
1,O1-N2-C4-C5 129°; C7-C8-C9-N10 4°; C9-N10-O11-H18 -180°,0.0
2,O1-N2-C4-C5 94°; C7-C8-C9-N10 -172°; C9-N10-O11-H18 -180°,15.5

**O=[N+]([O-])c1cccc(CNc2ccccn2)c1**

conformer,shape,ΔE (kJ/mol)
1,O1-N2-C4-C5 179°; C7-C8-C9-N10 -87°; C8-C9-N10-C11 79°; C9-N10-C11-C12 -166°,0.0
2,O1-N2-C4-C5 179°; C7-C8-C9-N10 90°; C8-C9-N10-C11 76°; C9-N10-C11-C12 -165°,1.2
3,O1-N2-C4-C5 1°; C7-C8-C9-N10 -141°; C8-C9-N10-C11 78°; C9-N10-C11-C12 172°,1.9
4,O1-N2-C4-C5 178°; C7-C8-C9-N10 -66°; C8-C9-N10-C11 178°; C9-N10-C11-C12 166°,3.2
5,O1-N2-C4-C5 179°; C7-C8-C9-N10 117°; C8-C9-N10-C11 -178°; C9-N10-C11-C12 167°,4.0

**O=[N+]([O-])c1cccc(NO)c1**

conformer,shape,ΔE (kJ/mol)
1,O1-N2-C4-C5 -178°; C7-C8-N9-O10 26°; C8-N9-O10-H16 -124°,0.0
2,O1-N2-C4-C5 178°; C7-C8-N9-O10 159°; C8-N9-O10-H16 121°,0.2
3,O1-N2-C4-C5 -2°; C7-C8-N9-O10 -160°; C8-N9-O10-H16 56°,12.2

**O=[N+]([O-])c1cccc(Oc2cc(B(O)O)sn2)c1Cl**

conformer,shape,ΔE (kJ/mol)
1,O1-N2-C4-C5 45°; C7-C8-O9-C10 -104°; C8-O9-C10-C11 -170°; C11-C12-B13-O14 0°; C12-B13-O14-H24 179°,0.0
2,O1-N2-C4-C5 -135°; C7-C8-O9-C10 107°; C8-O9-C10-C11 171°; C11-C12-B13-O14 -179°; C12-B13-O14-H24 -180°,0.1
3,O1-N2-C4-C5 133°; C7-C8-O9-C10 -62°; C8-O9-C10-C11 175°; C11-C12-B13-O14 -1°; C12-B13-O14-H24 180°,3.4
4,O1-N2-C4-C5 44°; C7-C8-O9-C10 109°; C8-O9-C10-C11 170°; C11-C12-B13-O14 34°; C12-B13-O14-H24 5°,3.7